Enthalpies of homolysis of CC(C)(C)C1CCCC(C(=O)O)N1 (calculated, isolated molecules, 298.15 K, some bonds left out, ±2 kJ/mol)

bond	radicals formed	enthalpy of homolysis (kJ/mol)
C-O	CC(C)(C)C1CCCC([C]=O)N1 + [OH]	452
C-H	[CH2]C(C)(C)C1CCCC(C(=O)O)N1 + [H]	423
C-H	CC(C)(C)C1CC[CH]C(C(=O)O)N1 + [H]	419
C-H	CC(C)(C)C1[CH]CCC(C(=O)O)N1 + [H]	417
C-H	CC(C)(C)C1C[CH]CC(C(=O)O)N1 + [H]	416
N-H	CC(C)(C)C1CCCC(C(=O)O)[N]1 + [H]	389
C-H	CC(C)(C)[C]1CCCC(C(=O)O)N1 + [H]	383
C-C	[CH3] + C[C](C)C1CCCC(C(=O)O)N1	361
C-C	CC(C)(C)C1CCC[CH]N1 + O=[C]O	357
C-C	C[C](C)C + O=C(O)C1CCC[CH]N1	330